Enthalpies of homolysis (calculated, gas phase, 298.15 K, some bonds left out, ±2 kJ/mol)

**NC1ONCC1S**

bond: radicals formed | enthalpy of homolysis (kJ/mol)
C-S: NC1[CH]CNO1 + sulfanyl radical, [SH] | 307
N-H: NC1O[N]CC1S + hydrogen atom, [H] | 327
C-N: amino radical, [NH2] + SC1[CH]ONC1 | 360
S-H: NC1ONCC1[S] + hydrogen atom, [H] | 363
C-H: N[C]1ONCC1S + hydrogen atom, [H] | 384
C-H: NC1ON[CH]C1S + hydrogen atom, [H] | 386
C-H: NC1ONC[C]1S + hydrogen atom, [H] | 386
N-H: [NH]C1ONCC1S + hydrogen atom, [H] | 431

**NC1SC1(NC(=O)c1cnno1)C(F)F**

C-C: NC1S[C]1NC(=O)c1cnno1 + F[CH]F | 373
C-N: amino radical, [NH2] + O=C(NC1(C(F)F)[CH]S1)c1cnno1 | 377
C-N: [NH]C1(C(F)F)SC1N + O=[C]c1cnno1 | 399
C-H: N[C]1SC1(NC(=O)c1cnno1)C(F)F + hydrogen atom, [H] | 407
C-H: NC1SC1(NC(=O)c1cnno1)[C](F)F + hydrogen atom, [H] | 429
N-H: NC1SC1([N]C(=O)c1cnno1)C(F)F + hydrogen atom, [H] | 440
C-F: NC1SC1([CH]F)NC(=O)c1cnno1 + fluorine atom, [F] | 497
C-H: NC1SC1(NC(=O)c1[c]nno1)C(F)F + hydrogen atom, [H] | 516

**NC1SC2CCSC2S1**

C-N: amino radical, [NH2] + [CH]1SC2CCSC2S1 | 319
C-H: N[C]1SC2CCSC2S1 + hydrogen atom, [H] | 371
C-H: NC1S[C]2SCCC2S1 + hydrogen atom, [H] | 372
C-H: NC1S[C]2CCSC2S1 + hydrogen atom, [H] | 388
C-H: NC1SC2C[CH]SC2S1 + hydrogen atom, [H] | 388
C-H: NC1SC2[CH]CSC2S1 + hydrogen atom, [H] | 410
N-H: [NH]C1SC2CCSC2S1 + hydrogen atom, [H] | 425